Tautomers (computed, isolated molecules, 298.15 K, machine-learned potential, ±3 kJ/mol)

| tautomer A | tautomer B | ΔH (A to B) (kJ/mol) | ΔG (A to B) (kJ/mol) |
| --- | --- | --- | --- |
| NCC(O)NC(=O)c1ccccc1 | NCC(O)N=C(O)c1ccccc1 | 52.3 | 52.4 |
| NCC(S)NC(=O)c1ccccc1 | NCC(S)N=C(O)c1ccccc1 | 49.9 | 53.2 |
| O=C(NC(Br)Br)c1ccccc1 | OC(=NC(Br)Br)c1ccccc1 | 39.3 | 40.3 |
| O=C(NC(Br)C(F)(F)F)c1ccccc1 | OC(=NC(Br)C(F)(F)F)c1ccccc1 | 47.5 | 48.6 |
| O=C(NC(Br)C1CC1)c1ccccc1 | OC(=NC(Br)C1CC1)c1ccccc1 | 41.9 | 44.3 |
| O=C(NC(Br)[N+](=O)[O-])c1ccccc1 | O=C(NC(Br)=[N+]([O-])O)c1ccccc1 | 74.4 | 74.0 |
| O=C(NC(Br)[N+](=O)[O-])c1ccccc1 | O=[N+]([O-])C(Br)N=C(O)c1ccccc1 | 42.5 | 45.8 |
| O=C(NC(Br)[N+](=O)[O-])c1ccccc1 | [O-][N+](O)=C(Br)N=C(O)c1ccccc1 | 70.9 | 74.9 |
| O=C(NC(C(=O)O)C(=O)O)c1ccccc1 | O=C(O)C(N=C(O)c1ccccc1)C(=O)O | 52.7 | 52.9 |
| O=C(NC(C(=O)O)C(=O)O)c1ccccc1 | O=C(O)C(NC(=O)c1ccccc1)=C(O)O | 20.0 | 23.6 |
| O=C(NC(C(=O)O)C(=O)O)c1ccccc1 | O=C(O)C(N=C(O)c1ccccc1)=C(O)O | 72.4 | 75.9 |
| O=C(NC(C(=O)O)C(F)(F)F)c1ccccc1 | OC(=NC(=C(O)O)C(F)(F)F)c1ccccc1 | 127.4 | 131.3 |
| O=C(NC(C(=O)O)C(F)(F)F)c1ccccc1 | O=C(O)C(N=C(O)c1ccccc1)C(F)(F)F | 49.9 | 53.1 |
| O=C(NC(C(=O)O)C(F)(F)F)c1ccccc1 | O=C(NC(=C(O)O)C(F)(F)F)c1ccccc1 | 72.7 | 76.1 |